Electron affinities of radicals, computed (isolated molecules, 298.15 K, from a machine-learned potential, ±2 kJ/mol):

radical: anion; electron affinity (kJ/mol)
[CH2]C(=O)Nc1ccnc(C=C)n1: C=Cc1nccc(NC([CH2-])=O)n1; 226.3
C=Cc1nccc([NH])n1: C=Cc1nccc([NH-])n1; 259.3
C=Cc1nccc([N]C(C)=O)n1: C=Cc1nccc([N-]C(C)=O)n1; 331.9